**Calculated effects of one substituent (gas phase, 298.15 K, ±0.5 kcal/mol)**

Bond dissociation enthalpy

substituent: molecule | product | bond dissociation enthalpy (kcal/mol)
dihydroxyboryl: C#CCCC(=O)NCB(O)O | C#CCCC(=O)[N]CB(O)O + [H] | 105.9
H: C#CCCC(=O)NC | C#CCCC(=O)[N]C + [H] | 107.2
amino: C#CCCC(=O)NCN | C#CCCC(=O)[N]CN + [H] | 107.9
isopropyl: C#CCCC(=O)NCC(C)C | C#CCCC(=O)[N]CC(C)C + [H] | 108.1
4-(trifluoromethyl)phenyl: C#CCCC(=O)NCc1ccc(C(F)(F)F)cc1 | C#CCCC(=O)[N]Cc1ccc(C(F)(F)F)cc1 + [H] | 108.2
trifluoromethyl: C#CCCC(=O)NCC(F)(F)F | C#CCCC(=O)[N]CC(F)(F)F + [H] | 109.3

carboxy: [N-]=[N+]=Cc1ncccc1C(=O)O | [N-]=[N+]=Cc1n[c]ccc1C(=O)O + [H] | 107.1
carbamoyl: [N-]=[N+]=Cc1ncccc1C(N)=O | [N-]=[N+]=Cc1n[c]ccc1C(N)=O + [H] | 107.1
formyl: [N-]=[N+]=Cc1ncccc1C=O | [N-]=[N+]=Cc1n[c]ccc1C=O + [H] | 107.2
H: [N-]=[N+]=Cc1ccccn1 | [N-]=[N+]=Cc1ccc[c]n1 + [H] | 107.4
cyano: N#Cc1cccnc1C=[N+]=[N-] | N#Cc1cc[c]nc1C=[N+]=[N-] + [H] | 107.8
acetamido: CC(=O)Nc1cccnc1C=[N+]=[N-] | CC(=O)Nc1cc[c]nc1C=[N+]=[N-] + [H] | 108.2
hydroxy: [N-]=[N+]=Cc1ncccc1O | [N-]=[N+]=Cc1n[c]ccc1O + [H] | 108.6

Proton affinity

substituent: molecule | product | proton affinity (kcal/mol)
cyano: N#CCSCCN | N#CC[SH+]CCN | 193.9
trifluoromethyl: NCCSCC(F)(F)F | NCC[SH+]CC(F)(F)F | 197.4
methylsulfonyl: CS(=O)(=O)CSCCN | CS(=O)(=O)C[SH+]CCN | 200.6
hydroxy: NCCSCO | NCC[SH+]CO | 203.6
vinyl: C=CCSCCN | C=CC[SH+]CCN | 209.3
acetamido: CC(=O)NCSCCN | CC(=O)NC[SH+]CCN | 209.5
methoxycarbonyl: COC(=O)CSCCN | COC(=O)C[SH+]CCN | 209.9
methyl: CCSCCN | CC[SH+]CCN | 211.9
amino: NCCSCN | NCC[SH+]CN | 212.1
benzyl: NCCSCCc1ccccc1 | NCC[SH+]CCc1ccccc1 | 212.1
tert-butyl: CC(C)(C)CSCCN | CC(C)(C)C[SH+]CCN | 214.2
4-methoxyphenyl: COc1ccc(CSCCN)cc1 | COc1ccc(C[SH+]CCN)cc1 | 215.5